A distorted molecule, calculated positions (Å) and forces (eV/Å, ±0.009). Atoms in the order of the SMILES, hydrogens last

O=C(O)C/C=C\OCC(=O)O:

Energy above the relaxed shape: 0.516 eV

atom x y z Fx Fy Fz
O1 -0.550 1.781 0.533 0.496 0.032 0.749
C2 0.307 1.683 1.396 -0.852 -1.392 -1.635
O3 0.824 2.716 1.998 0.396 1.217 0.633
C4 0.965 0.400 1.828 -0.364 -0.844 0.066
C5 0.208 -0.854 1.499 -2.031 -1.154 2.679
C6 -0.022 -1.369 0.312 1.806 2.358 -1.404
O7 0.589 -0.663 -0.756 -0.714 -1.351 0.879
C8 0.144 -1.116 -1.998 0.350 1.245 -1.490
C9 -1.216 -0.534 -2.434 2.345 2.749 4.543
O10 -1.770 -0.875 -3.377 -2.335 -1.828 -4.130
O11 -1.691 0.497 -1.665 0.178 -0.855 -0.525
H12 0.392 3.488 1.610 0.037 0.156 0.074
H13 1.111 0.427 2.902 0.221 0.179 0.053
H14 1.934 0.331 1.347 0.286 0.325 -0.050
H15 -0.366 -1.396 2.337 1.201 0.995 -1.192
H16 -0.600 -2.214 0.060 -0.476 -0.760 -0.131
H17 0.910 -0.784 -2.752 -0.835 -0.302 0.612
H18 0.042 -2.176 -2.081 0.136 -0.846 0.162
H19 -1.122 0.684 -0.903 0.155 0.074 0.104